Isomers (computed, isolated molecules, 298.15 K):

**C11H13N3O (±3 kJ/mol)**

isomer                                     relative enthalpy (kJ/mol)
OCCc1ccccc1Cc1c[nH]nn1                     0
c1cncc(/N=N/[C@@]23CC[C@@H]2CCO3)c1        137
c1cncc(/N=N/[C@@H]2CO[C@@H]3C[C@@H]3C2)c1  182
C#CCc1nnccc1C(C)(C)/C=N/O                  337

**C12H21N (±1 kJ/mol)**

isomer                                     relative enthalpy (kJ/mol)
C1CC[C@@H]2[C@@H](C1)CCN[C@@H]1CC[C@@H]21  0
C1CC[C@@H]2[C@@H](C1)CCN[C@H]1CC[C@@H]21   1
C1CC[C@@H]2[C@@H](C1)CCN[C@H]1CC[C@H]21    5
C1CC[C@@H]2[C@@H](C1)CCN[C@@H]1CC[C@H]21   11

**C9H14FNO3 (±1 kJ/mol)**

isomer                                            relative enthalpy (kJ/mol)
C[C@@]12CCO[C@@H]1C[C@](C)(F)[C@H]2[N+](=O)[O-]   0
C[C@@]12CCO[C@@H]1C[C@](C)(F)[C@@H]2[N+](=O)[O-]  5
C[C@@]12CCO[C@@H]1C[C@@](C)(F)[C@H]2[N+](=O)[O-]  5
C[C@@]12CCO[C@H]1C[C@@](C)(F)[C@H]2[N+](=O)[O-]   63

**C17H30N4O2 (±1.4 kJ/mol)**

isomer                                                    relative enthalpy (kJ/mol)
O[C@@H]1C[C@H](CN/C(=N/[C@@]23CCCN[C@@H]2NCC3)C2CCC2)CO1  0
O[C@@H]1C[C@H](CN/C(=N/[C@@]23CCCN[C@H]2NCC3)C2CCC2)CO1   44

**C8H15NO (±0.8 kJ/mol)**

isomer                     relative enthalpy (kJ/mol)
C=C[C@@H]1CCC[C@H](CN)O1   0
C=C[C@@H]1CCC[C@@H](CN)O1  13

**C18H31NO2S2 (±1.4 kJ/mol)**

isomer                                                              relative enthalpy (kJ/mol)
O=S(=O)([C@@H]1CC[C@H]2[C@@H]3CCCCC[C@H]3CCC[C@H]21)[C@H]1CSCN1     0
O=S(=O)([C@@H]1CSCN1)[C@@H]1CC[C@@H]2[C@@H]3CCCCC[C@@H]3CCC[C@H]21  0
O=S(=O)([C@@H]1CC[C@H]2[C@H]3CCCCC[C@@H]3CCC[C@@H]21)[C@H]1CSCN1    20
O=S(=O)([C@@H]1CC[C@@H]2[C@H]1CCC[C@@H]1CCCCC[C@@H]12)[C@H]1CSCN1   21

**C4H8O5S (±1.9 kJ/mol)**

isomer               relative enthalpy (kJ/mol)
CC(=O)CCOS(=O)(=O)O  0
COS(=O)(=O)OCC(C)=O  65

**C8H14F3N (±0.9 kJ/mol)**

isomer                          relative enthalpy (kJ/mol)
NC[C@@H]1CCC[C@H](C(F)(F)F)C1   0
NC[C@@H]1CCC[C@@H](C(F)(F)F)C1  7